Electron affinities of radicals (computed, isolated molecules, 298.15 K, ±0.03 eV):

radical	anion	electron affinity (eV)
COC(=O)[C]1COC(C(F)(F)F)C1	COC(=O)[C-]1COC(C(F)(F)F)C1	2.031
[CH2]C(=O)c1cc(CC)ccc1C1CC1	[CH2-]C(=O)c1cc(CC)ccc1C1CC1	2.085
[O]c1cnoc1	[O-]c1cnoc1	2.259
[CH2]S(=O)(=O)c1cccnc1C(F)(F)F	[CH2-]S(=O)(=O)c1cccnc1C(F)(F)F	2.787
BrC1=CC(C2CC2)=N[N]1	Brc1cc(C2CC2)n[n-]1	3.050
O=C(O)C1=Nc2ccc(-c3ccccc3)cc2[N]1	O=C(O)c1nc2ccc(-c3ccccc3)cc2[n-]1	4.005
[O]C(=O)c1nc2ccc(-c3ccccc3)cc2[nH]1	O=C([O-])c1nc2ccc(-c3ccccc3)cc2[nH]1	4.169